Vibrations of O[C@H](Cl)[C@@H](F)[C@H]1CCCc2nncnc2CC1, C11H15ClFN3O, calculated (gas phase, harmonic)

Frequencies (harmonic, cm-1): 32, 51, 68, 92, 110, 138, 169, 191, 199, 242, 285, 294, 316, 348, 358, 400, 420, 425, 442, 455, 515, 518, 537, 627, 632, 672, 730, 762, 799, 831, 859, 870, 893, 900, 961, 970, 991, 1010, 1028, 1052, 1076, 1090, 1105, 1109, 1126, 1137, 1154, 1188, 1199, 1234, 1254, 1256, 1260, 1291, 1301, 1306, 1324, 1345, 1346, 1366, 1370, 1374, 1385, 1402, 1402, 1419, 1456, 1459, 1480, 1494, 1495, 1496, 1512, 1572, 1591, 3029, 3034, 3042, 3048, 3049, 3069, 3074, 3076, 3081, 3094, 3099, 3109, 3128, 3205, 3832
Zero-point energy: 685.1 kJ/mol
Entropy at 298.15 K (vibrations below 60 cm^-1 counted as 60): 520.2 J/(mol K)
Rotational constants (GHz): 0.746, 0.249, 0.219